## Deprotonation enthalpies (calculated, isolated molecules, 298.15 K, ±0.4 kcal/mol)

### C#CCN(C=O)CO

| ion formed | atom | deprotonation enthalpy (kcal/mol) |
| --- | --- | --- |
| C#CCN(C=O)C[O-] | O | 354.8 |
| [C-]#CCN(C=O)CO | C | 359.7 |

### CN=C(C)C(C)=O

| ion formed | atom | deprotonation enthalpy (kcal/mol) |
| --- | --- | --- |
| [CH2-]C(=O)C(C)=NC | C | 362.6 |